A distorted molecule, computed positions (Å), displacements from the relaxed shape (Å), forces (eV/Å, ±0.009) and work on the way back, half of force times distance (eV). Atoms in the order of the SMILES, hydrogens last

**CP(C)c1nccc(S)n1**

atom  x (Å)  y (Å)  z (Å)  dx (Å)  dy (Å)  dz (Å)  Fx (eV/Å)  Fy (eV/Å)  Fz (eV/Å)  work (eV)
C1    -2.23  -0.62  1.02   -0.01   -0.05   0.04    0.97       0.86       -1.71      0.06
P2    -1.70  0.02   -0.70  0.02    0.03    0.00    -1.21      -2.25      -0.12      0.05
C3    -1.59  -1.71  -1.61  -0.05   -0.09   -0.05   4.09       3.31       3.05       0.33
C4    0.03   0.36   -0.41  -0.02   0.00    -0.03   1.37       0.11       1.94       0.04
N5    0.95   0.01   -1.35  0.03    -0.04   -0.01   -1.14      0.52       0.76       0.03
C6    2.19   0.37   -1.07  0.00    -0.03   0.05    0.46       -0.98      -3.20      0.07
C7    2.59   1.02   0.04   -0.01   -0.03   0.01    2.65       0.84       0.89       0.02
C8    1.67   1.31   0.97   0.07    -0.03   0.01    -5.39      0.08       2.14       0.18
S9    1.99   2.19   2.46   -0.04   0.02    0.02    1.46       -0.06      -0.43      0.03
N10   0.29   0.96   0.82   -0.04   -0.04   0.05    2.71       -0.09      -2.19      0.11
H11   -2.19  0.30   1.58   0.01    0.02    -0.08   -0.09      -0.17      0.83       0.04
H12   -3.22  -1.00  0.91   0.01    -0.05   -0.01   -0.89      -0.07      0.01       0.00
H13   -1.59  -1.42  1.37   -0.03   -0.08   0.01    0.31       0.18       0.23       0.01
H14   -0.94  -2.34  -1.00  0.00    -0.02   -0.01   -0.31      -0.27      0.01       0.00
H15   -2.52  -1.99  -1.73  0.02    0.04    -0.02   -4.46      -1.77      -0.63      0.07
H16   -1.09  -1.47  -2.48  -0.01   -0.02   0.05    0.81       0.14       -2.03      0.06
H17   2.89   0.18   -1.92  -0.01   0.04    -0.03   -0.33      0.05       1.04       0.01
H18   3.62   1.32   0.24   -0.01   -0.01   0.05    -0.23      -0.20      -0.42      0.01
H19   0.77   2.23   2.96   0.00    0.05    0.05    -0.76      -0.23      -0.16      0.01

Sum of the work: 1.12 eV. Energy above the relaxed shape: 1.15 eV